Geometry and vibrations of N#Cc1ccc(N[C@H](C(=O)O)C2CC2)cc1, C12H12N2O2, computed (gas phase, Å, at the energy minimum):

28
N#Cc1ccc(N[C@H](C(=O)O)C2CC2)cc1
N -5.4801 -2.8063 0.3188
C -4.4856 -2.2409 0.1335
C -3.2561 -1.5468 -0.0982
C -2.4927 -1.0862 0.9729
C -1.2955 -0.4215 0.7533
C -0.8409 -0.1967 -0.5525
N 0.3577 0.4353 -0.8137
C 0.9899 1.2844 0.1636
C 1.6219 2.4464 -0.5748
O 1.6707 2.5571 -1.7721
O 2.1462 3.3423 0.2730
C 2.0685 0.5833 0.9782
C 3.1003 -0.2425 0.2653
C 2.0644 -0.9094 1.1248
C -1.6139 -0.6659 -1.6267
C -2.8024 -1.3307 -1.4044
H -2.8354 -1.2561 1.9834
H -0.7071 -0.0993 1.5995
H 0.4813 0.7663 -1.7588
H 0.2451 1.7066 0.8465
H 2.5464 4.0362 -0.2666
H 2.4110 1.1581 1.8265
H 4.1172 -0.1954 0.6216
H 2.9850 -0.3552 -0.8030
H 1.2913 -1.4601 0.6119
H 2.3716 -1.3151 2.0763
H -1.2694 -0.5019 -2.6392
H -3.3892 -1.6859 -2.2389

Harmonic vibrations (cm^-1): 36, 63, 67, 75, 90, 114, 151, 174, 212, 247, 296, 334, 370, 416, 455, 470, 488, 541, 548, 554, 585, 635, 648, 666, 723, 731, 752, 791, 819, 831, 841, 843, 865, 923, 962, 977, 1002, 1005, 1031, 1059, 1085, 1094, 1139, 1142, 1166, 1197, 1204, 1214, 1231, 1240, 1278, 1308, 1332, 1345, 1362, 1397, 1408, 1450, 1465, 1511, 1526, 1563, 1619, 1663, 1815, 2275, 3018, 3147, 3155, 3181, 3184, 3199, 3208, 3213, 3238, 3251, 3574, 3767
Zero-point energy: 583.5 kJ/mol
Entropy at 298.15 K (vibrations below 60 cm^-1 counted as 60): 506.2 J/(mol K)
Rotational constants (GHz): 1.239, 0.251, 0.233